Computed conformers of NS(=O)(=O)CSc1nnsn1 (isolated molecules, atoms numbered as in the SMILES, hydrogens last, ±0.1 kcal/mol)

conformer: shape, relative energy (kcal/mol)
1: H12-N1-S2-O3 -125°; N1-S2-C5-S6 63°; S2-C5-S6-C7 80°; C5-S6-C7-N8 28°, 0.00
2: H12-N1-S2-O3 0°; N1-S2-C5-S6 -57°; S2-C5-S6-C7 98°; C5-S6-C7-N8 -174°, 0.07
3: H12-N1-S2-O3 8°; N1-S2-C5-S6 -56°; S2-C5-S6-C7 92°; C5-S6-C7-N8 13°, 0.10
4: H12-N1-S2-O3 -135°; N1-S2-C5-S6 -172°; S2-C5-S6-C7 83°; C5-S6-C7-N8 24°, 0.80